# Bonds broken and formed (computed, isolated molecules, 298.15 K, bond dissociation enthalpies in kcal/mol, from a machine-learned potential, ±0.5 kcal/mol)

NCc1cnc(Br)s1 + Cl → NCl + Cc1cnc(Br)s1; broken N-C in NCc1cnc(Br)s1 71.8, Cl-H in Cl 103.0; formed N-Cl in NCl 61.3, C-H in Cc1cnc(Br)s1 88.0; ΔH 174.8 - 149.3 = 25.5 kcal/mol